**Reaction enthalpies from bond strengths (computed, gas phase, 298.15 K, bond dissociation enthalpies in kcal/mol, machine-learned potential, ±0.5 kcal/mol)**

C#CCS(=O)(=O)O + OO → C#CO + O=S(=O)(O)CO; broken C-C in C#CCS(=O)(=O)O 125.1, O-O in OO 50.1; formed C-O in C#CO 122.4, C-O in O=S(=O)(O)CO 96.3; ΔH 175.2 - 218.7 = -43.5 kcal/mol